Enthalpies of isomers (computed, isolated molecules, 298.15 K)

C6H8N2S (±0.018 eV)

isomer: relative enthalpy (eV)
- Sc1nc(C2CC2)c[nH]1: 1.228
- Sc1c[nH]c(C2CC2)n1: 1.107
- C=Cc1nc(SC)c[nH]1: 0.853
- C=Cc1c[nH]c(SC)n1: 0.814
- NCc1ccc(S)cn1: 0.520
- NCc1ccc(S)nc1: 0.469
- NCc1cc(S)ccn1: 0.451
- NCc1cccc(S)n1: 0.398
- CSc1ccc(N)cn1: 0.330
- CSc1ccc(N)nc1: 0.171
- CSc1ccnc(N)c1: 0.087
- CSc1cccc(N)n1: 0.000

C10H10O3 (±0.01 eV)

- O=C(/C=C\c1ccccc1)OCO: 0.237
- O=C(/C=C/c1ccccc1)OCO: 0.000

C12H22ClN5O3S (±0.014 eV)

- NS(=O)(=O)[C@H](CO)[C@@]1(NCc2c[nH]cn2)CNCC[C@@H](Cl)C1: 0.200
- NS(=O)(=O)[C@H](CO)[C@]1(NCc2c[nH]cn2)CNCC[C@@H](Cl)C1: 0.161
- NS(=O)(=O)[C@H](CO)[C@]1(NCc2c[nH]cn2)CNCC[C@H](Cl)C1: 0.125
- NS(=O)(=O)[C@H](CO)[C@@]1(NCc2c[nH]cn2)CNCC[C@H](Cl)C1: 0.000

C6H14N2O3 (±0.009 eV)

- CC(=O)NC[C@H](O)[C@H](O)CN: 0.017
- CC(=O)NC[C@H](O)[C@@H](O)CN: 0.000

C12H11FN2 (±0.03 eV)

- C=C[C@H](C#N)N/C=C/c1ccc(F)cc1: 1.823
- C=C[C@H](N/C=C\C#N)c1ccc(F)cc1: 1.563
- Fc1ccc(-c2cc(C3CC3)n[nH]2)cc1: 1.376
- C=CCc1cc(-c2ccc(F)cc2)[nH]n1: 1.142
- C=CCc1cc(-c2ccc(F)cc2)n[nH]1: 1.090
- Fc1cccc(NCc2ccncc2)c1: 0.490
- CCc1nccc(-c2ccc(F)cc2)n1: 0.000

C15H28N4OS (±0.013 eV)

- CS[C@H]1C[C@H]2CCN[C@@H]2[C@H]([C@@H](/C=N\O)NC2CCCC2)N1: 0.168
- CS[C@H]1C[C@@H]2CCN[C@H]2[C@H]([C@H](/C=N\O)NC2CCCC2)N1: 0.108
- CS[C@H]1C[C@H]2CCN[C@@H]2[C@@H]([C@H](/C=N/O)NC2CCCC2)N1: 0.013
- CS[C@H]1C[C@H]2CCN[C@H]2[C@H]([C@@H](/C=N/O)NC2CCCC2)N1: 0.000